**Electron affinities of radicals (calculated, isolated molecules, 298.15 K, machine-learned potential, ±0.5 kcal/mol)**

radical,anion,electron affinity (kcal/mol)
[CH2]C(=O)c1cc(C=C)on1,C=Cc1cc(C([CH2-])=O)no1,51.5
C=Cc1cc(C[O])on1,C=Cc1cc(C[O-])on1,57.9